# Calculated enthalpies of isomers of C5H9ClN2O (gas phase, 298.15 K, ±0.19 kcal/mol)

isomer	ΔH relative to the lowest isomer listed (kcal/mol)
CN(C)[C@H]1NC(=O)[C@H]1Cl	2.5
CN(C)[C@H]1NC(=O)[C@@H]1Cl	0.0